# Computed conformers (gas phase, atoms numbered as in the SMILES, hydrogens last, from a machine-learned potential, ±0.4 kJ/mol)

## CN[C@H](OC)C(=O)O

conformer	shape	relative energy (kJ/mol)
1	C1-N2-C3-O4 70°; N2-C3-O4-C5 66°; N2-C3-C6-O7 -51°; C3-C6-O8-H17 -1°; hydrogen bond O8-H···O4 1.89 Å	0.0
2	C1-N2-C3-O4 -62°; N2-C3-O4-C5 162°; N2-C3-C6-O7 -138°; C3-C6-O8-H17 177°	4.4
3	C1-N2-C3-O4 -58°; N2-C3-O4-C5 154°; N2-C3-C6-O7 32°; C3-C6-O8-H17 -177°	5.0
4	C1-N2-C3-O4 -168°; N2-C3-O4-C5 70°; N2-C3-C6-O7 21°; C3-C6-O8-H17 -177°	6.3
5	C1-N2-C3-O4 -78°; N2-C3-O4-C5 -58°; N2-C3-C6-O7 -23°; C3-C6-O8-H17 177°	6.6

17
CN[C@H](OC)C(=O)O conformer 1, 0.0 kJ/mol
C 0.0326 0.0239 1.9200
N 0.9485 -0.0850 0.7886
C 0.3145 -0.4536 -0.4462
O -0.4952 0.5852 -0.9426
C 0.2409 1.7339 -1.3355
C -0.5821 -1.7000 -0.3347
O -0.1736 -2.7173 0.1510
O -1.8217 -1.5738 -0.8150
H 0.5972 0.3198 2.8000
H -0.6973 0.8027 1.7100
H -0.4989 -0.9066 2.1403
H 1.6826 -0.7501 0.9868
H 1.1044 -0.6974 -1.1653
H 0.7853 2.1478 -0.4893
H -0.4804 2.4536 -1.7082
H 0.9467 1.4779 -2.1287
H -1.9034 -0.6610 -1.1312

17
CN[C@H](OC)C(=O)O conformer 2, 4.4 kJ/mol
C 1.7601 -1.1848 1.0025
N 0.3405 -1.2519 0.6811
C -0.0828 -0.2627 -0.2409
O 0.0921 1.0538 0.2726
C 0.0787 2.0488 -0.7370
C -1.5534 -0.4474 -0.5847
O -2.0102 -0.3424 -1.6923
O -2.3052 -0.6819 0.5051
H 2.3341 -1.3180 0.0863
H 2.0576 -0.2411 1.4634
H 2.0078 -2.0034 1.6736
H -0.2313 -1.2126 1.5138
H 0.4835 -0.3623 -1.1715
H 0.2753 2.9963 -0.2455
H 0.8576 1.8557 -1.4795
H -0.8857 2.0979 -1.2465
H -3.2189 -0.7440 0.1995

17
CN[C@H](OC)C(=O)O conformer 3, 5.0 kJ/mol
C 2.1639 0.9432 0.2472
N 1.1760 0.1754 0.9886
C 0.0949 -0.2909 0.2084
O -0.6025 0.7722 -0.4422
C -1.2769 0.3815 -1.6246
C -0.8988 -0.9841 1.1312
O -1.1083 -0.6737 2.2714
O -1.5732 -1.9606 0.4937
H 2.9738 1.2152 0.9192
H 2.5799 0.3161 -0.5412
H 1.7591 1.8479 -0.2101
H 0.8266 0.6690 1.7989
H 0.4558 -0.9899 -0.5526
H -0.5888 -0.1062 -2.3210
H -1.6615 1.2896 -2.0785
H -2.1052 -0.2972 -1.4162
H -2.2146 -2.3075 1.1280

17
CN[C@H](OC)C(=O)O conformer 4, 6.3 kJ/mol
C -0.4955 -1.5840 -1.3525
N -0.3175 -0.1628 -1.0796
C 0.1199 0.0958 0.2594
O 0.0311 1.4551 0.5856
C -1.3122 1.8943 0.7071
C 1.5962 -0.2422 0.4825
O 2.4090 -0.3329 -0.3982
O 1.8798 -0.4280 1.7801
H 0.4079 -2.1814 -1.1877
H -0.8030 -1.7102 -2.3873
H -1.2900 -1.9735 -0.7171
H 0.3743 0.2218 -1.7122
H -0.4860 -0.5098 0.9448
H -1.8585 1.7378 -0.2214
H -1.8141 1.3616 1.5193
H -1.2710 2.9529 0.9417
H 2.8297 -0.5944 1.8355

## CC[C@](O)(CSC)OC

conformer	shape	relative energy (kJ/mol)
1	C1-C2-C3-O4 -176°; C2-C3-O4-H15 -165°; C2-C3-C5-S6 166°; C3-C5-S6-C7 83°; C2-C3-O8-C9 -59°	0.0
2	C1-C2-C3-O4 61°; C2-C3-O4-H15 -166°; C2-C3-C5-S6 169°; C3-C5-S6-C7 81°; C2-C3-O8-C9 -60°	3.2
3	C1-C2-C3-O4 -177°; C2-C3-O4-H15 -172°; C2-C3-C5-S6 162°; C3-C5-S6-C7 -101°; C2-C3-O8-C9 -60°	7.3
4	C1-C2-C3-O4 -31°; C2-C3-O4-H15 -167°; C2-C3-C5-S6 171°; C3-C5-S6-C7 83°; C2-C3-O8-C9 -60°	11.3
5	C1-C2-C3-O4 -179°; C2-C3-O4-H15 28°; C2-C3-C5-S6 53°; C3-C5-S6-C7 84°; C2-C3-O8-C9 -62°	17.8